**Conformers (calculated, isolated molecules, atoms numbered as in the SMILES, hydrogens last, machine-learned potential, ±0.4 kJ/mol)**

**CC[C@@H]1Cc2cc(NN)c(F)cc2[C@@H]1S(N)(=O)=O**

conformer	shape	relative energy (kJ/mol)
1	C1-C2-C3-C4 -169°; C6-C7-N8-N9 23°; C7-N8-N9-H29 36°; C13-C14-S15-N16 57°; C14-S15-N16-H33 -104°	0.00
2	C1-C2-C3-C4 -63°; C6-C7-N8-N9 24°; C7-N8-N9-H29 35°; C13-C14-S15-N16 57°; C14-S15-N16-H33 128°	0.16
3	C1-C2-C3-C4 -63°; C6-C7-N8-N9 23°; C7-N8-N9-H29 94°; C13-C14-S15-N16 57°; C14-S15-N16-H33 -104°	2.68
4	C1-C2-C3-C4 -165°; C6-C7-N8-N9 -25°; C7-N8-N9-H29 83°; C13-C14-S15-N16 172°; C14-S15-N16-H33 114°	6.24
5	C1-C2-C3-C4 37°; C6-C7-N8-N9 23°; C7-N8-N9-H29 36°; C13-C14-S15-N16 62°; C14-S15-N16-H33 126°	12.55

**C=C[C@@H](C=O)OC(=O)CC#N**

conformer	shape	relative energy (kJ/mol)
1	C1-C2-C3-C4 105°; C2-C3-C4-O5 114°; C2-C3-O6-C7 170°; C3-O6-C7-O8 -8°; O6-C7-C9-C10 40°	0.00
2	C1-C2-C3-C4 107°; C2-C3-C4-O5 114°; C2-C3-O6-C7 169°; C3-O6-C7-O8 -8°; O6-C7-C9-C10 169°	0.94
3	C1-C2-C3-C4 -118°; C2-C3-C4-O5 121°; C2-C3-O6-C7 166°; C3-O6-C7-O8 -9°; O6-C7-C9-C10 169°	3.41
4	C1-C2-C3-C4 -17°; C2-C3-C4-O5 115°; C2-C3-O6-C7 166°; C3-O6-C7-O8 -7°; O6-C7-C9-C10 41°	5.34
5	C1-C2-C3-C4 -15°; C2-C3-C4-O5 116°; C2-C3-O6-C7 165°; C3-O6-C7-O8 -9°; O6-C7-C9-C10 167°	6.30

**C#CCN(C(=O)O)C(C)(C)C**

conformer	shape	relative energy (kJ/mol)
1	C2-C3-N4-C5 88°; C3-N4-C5-O6 -171°; N4-C5-O7-H15 179°; C3-N4-C8-C9 102°	0.00
2	C2-C3-N4-C5 92°; C3-N4-C5-O6 8°; N4-C5-O7-H15 -179°; C3-N4-C8-C9 -134°	4.29
3	C2-C3-N4-C5 -88°; C3-N4-C5-O6 -150°; N4-C5-O7-H15 21°; C3-N4-C8-C9 -153°	29.77

**CCC(=O)N(C)Cc1ccc(OC)cc1**

conformer	shape	relative energy (kJ/mol)
1	C1-C2-C3-O4 -1°; C2-C3-N5-C6 13°; C3-N5-C7-C8 -94°; N5-C7-C8-C9 -106°; C10-C11-O12-C13 0°	0.00
2	C1-C2-C3-O4 1°; C2-C3-N5-C6 -14°; C3-N5-C7-C8 93°; N5-C7-C8-C9 104°; C10-C11-O12-C13 -179°	0.01
3	C1-C2-C3-O4 6°; C2-C3-N5-C6 -8°; C3-N5-C7-C8 98°; N5-C7-C8-C9 113°; C10-C11-O12-C13 0°	0.18
4	C1-C2-C3-O4 2°; C2-C3-N5-C6 177°; C3-N5-C7-C8 91°; N5-C7-C8-C9 -22°; C10-C11-O12-C13 0°	1.41

**Clc1cc(C2CCC2)[nH]n1**

conformer	shape	relative energy (kJ/mol)
1	C3-C4-C5-C6 53°	0.00
2	C3-C4-C5-C6 126°	0.69
3	C3-C4-C5-C6 -149°	1.93
4	C3-C4-C5-C6 -7°	3.58
5	C3-C4-C5-C6 -165°	6.28

**C=C(C)/C=[O+]/[O-]**

conformer	shape	relative energy (kJ/mol)
1	C1-C2-C4-O5 -180°	0.00
2	C1-C2-C4-O5 0°	14.36